## Computed bond lengths and angles of CC/C(CC#N)=N\O (isolated molecules, atoms numbered as in the SMILES, hydrogens last)

| bond | length (Å) |
| --- | --- |
| C1-C2 | 1.531 |
| C2-C3 | 1.498 |
| C3-C4 | 1.506 |
| C4-C5 | 1.465 |
| C5#N6 | 1.156 |
| C3=N7 | 1.278 |
| N7-O8 | 1.401 |
| C1-H9 | 1.087 |
| C1-H10 | 1.088 |
| C1-H11 | 1.088 |
| C2-H12 | 1.089 |
| C2-H13 | 1.090 |
| C4-H14 | 1.088 |
| C4-H15 | 1.092 |
| O8-H16 | 0.960 |

| angle | value (degrees) |
| --- | --- |
| C1-C2-C3 | 111.8 |
| C2-C3-C4 | 120.2 |
| C2-C3-N7 | 125.5 |
| C4-C3-N7 | 114.3 |
| C3-C4-C5 | 111.9 |
| C4-C5-N6 | 178.7 |
| C3-N7-O8 | 111.2 |